Computed positions (Å), relaxed molecules. Atoms in no particular order

atom x y z
H1 1.095 -2.643 -0.682
H2 -2.503 1.705 1.922
C3 0.060 -0.958 -1.620
H4 -0.036 -1.873 1.628
C5 -0.664 0.732 1.379
H6 -0.551 -1.679 -2.173
C7 -1.150 -0.368 0.485
H8 1.493 2.936 3.092
H9 -1.076 3.455 3.280
C10 -0.409 -1.707 0.620
C11 -0.656 2.636 2.719
O12 -1.422 0.963 -1.548
S13 1.013 1.010 1.679
H14 1.550 -1.061 -0.067
H15 -2.223 -0.463 0.648
N16 2.624 -1.956 -3.716
C17 1.910 -1.186 -3.235
H18 -1.093 -2.522 0.378
C19 0.684 2.393 2.636
C20 0.994 -0.246 -2.592
C21 -1.426 1.685 1.994
H22 1.582 0.503 -2.059
C23 -0.922 0.022 -0.986
C24 0.711 -1.657 -0.431
H25 0.414 0.275 -3.353

Bonds of each atom but hydrogen, with their lengths:
C3: H6 1.095, C20 1.524, C23 1.525, C24 1.525
C5: C7 1.498, S13 1.726, C21 1.366
C7: C5 1.498, C10 1.536, H15 1.089, C23 1.539
C10: H4 1.088, C7 1.536, H18 1.091, C24 1.537
C11: H9 1.078, C19 1.364, C21 1.422
O12: C23 1.205
S13: C5 1.726, C19 1.714
N16: C17 1.155
C17: N16 1.155, C20 1.462
C19: H8 1.076, C11 1.364, S13 1.714
C20: C3 1.524, C17 1.462, H22 1.091, H25 1.089
C21: H2 1.080, C5 1.366, C11 1.422
C23: C3 1.525, C7 1.539, O12 1.205
C24: H1 1.087, C3 1.525, C10 1.537, H14 1.092

Double bond: O12=C23
Triple bond: N16#C17
Aromatic bonds: C5:S13, C5:C21, C11:C19, C11:C21, S13:C19

SMILES: N#CC[C@H]1CC[C@@H](c2cccs2)C1=O

Atoms in the order of the SMILES: N16, C17, C20, C3, C24, C10, C7, C5, C21, C11, C19, S13, C23, O12


atom x y z
C1 -0.150 0.557 1.186
O2 -0.685 -1.704 0.058
H3 0.678 0.078 1.701
H4 0.813 0.277 -1.979
H5 0.090 1.583 0.928
H6 -1.053 0.514 1.790
O7 -1.471 0.399 -1.026
H8 1.335 -1.144 -1.252
S9 -0.491 -0.334 -0.292
N10 0.933 -0.227 -1.113

Bonds of each atom but hydrogen, with their lengths:
C1: H3 1.086, H5 1.085, H6 1.087, S9 1.759
O2: S9 1.427
O7: S9 1.427
S9: C1 1.759, O2 1.427, O7 1.427, N10 1.647
N10: H4 1.009, H8 1.011, S9 1.647

Double bonds: O2=S9, O7=S9

SMILES: CS(N)(=O)=O

Atoms in the order of the SMILES: C1, S9, N10, O7, O2